Distorted molecules, calculated positions (Å), relaxed positions (Å), forces (eV/Å, ±0.009) and work on the way back, half of force times distance (eV). Atoms in the order of the SMILES, hydrogens last

## COCC=C=CCF

atom x y z x0 y0 z0 Fx Fy Fz work
C1 -2.322 -0.074 -0.619 -2.322 -0.074 -0.619 -3.567 0.851 -0.336 0.000
O2 -2.311 -0.971 0.471 -2.311 -0.971 0.471 -0.311 0.239 -0.205 0.000
C3 -1.020 -1.476 0.737 -1.020 -1.476 0.737 0.090 0.012 -0.052 0.000
C4 -0.114 -0.434 1.341 -0.114 -0.434 1.341 -0.026 0.001 0.014 0.000
C5 1.004 -0.054 0.781 1.004 -0.054 0.781 0.059 0.017 -0.027 0.000
C6 2.114 0.319 0.196 2.114 0.319 0.196 0.006 -0.033 0.012 0.000
C7 2.161 1.454 -0.774 2.161 1.454 -0.774 -0.022 0.018 0.012 0.000
F8 2.558 0.991 -2.023 2.558 0.991 -2.023 0.004 -0.002 -0.004 0.000
H9 -1.714 0.812 -0.418 -1.714 0.812 -0.418 -0.290 0.103 0.007 0.000
H10 -1.947 -0.558 -1.526 -1.947 -0.558 -1.526 -0.293 0.040 -0.036 0.000
H11 -3.664 0.317 -0.818 -3.355 0.227 -0.771 4.379 -1.250 0.619 0.747
H12 -1.164 -2.292 1.443 -1.164 -2.292 1.443 -0.021 0.000 -0.004 0.000
H13 -0.565 -1.875 -0.175 -0.565 -1.875 -0.175 0.004 -0.006 0.006 0.000
H14 -0.431 0.013 2.276 -0.431 0.013 2.276 0.000 0.001 0.006 0.000
H15 3.042 -0.199 0.409 3.042 -0.199 0.409 -0.022 0.014 -0.003 0.000
H16 1.180 1.914 -0.880 1.180 1.914 -0.880 0.006 -0.003 -0.005 0.000
H17 2.888 2.205 -0.468 2.888 2.205 -0.468 0.005 -0.002 -0.004 0.000

Sum of the work: 0.747 eV. Energy above the relaxed shape: 1.015 eV

## C[S@](=O)[C@@H]1C=CCC[C@H]1C1CCC1

atom x y z x0 y0 z0 Fx Fy Fz work
C1 -3.314 0.213 -1.984 -3.315 0.211 -1.979 0.180 -0.305 1.554 0.004
S2 -2.409 1.114 -0.716 -2.406 1.112 -0.717 0.484 0.512 -0.525 0.000
O3 -1.843 2.321 -1.412 -1.869 2.323 -1.388 -0.346 -0.639 0.425 0.009
C4 -1.014 -0.072 -0.580 -1.000 -0.060 -0.576 1.008 0.958 0.014 0.013
C5 -1.451 -1.386 -0.073 -1.460 -1.391 -0.071 -0.442 -0.883 0.386 0.005
C6 -1.266 -1.802 1.192 -1.260 -1.800 1.186 -0.153 -0.111 0.094 -0.001
C7 -0.552 -0.992 2.252 -0.545 -0.985 2.220 -1.024 0.798 -1.868 0.029
C8 -0.393 0.468 1.807 -0.374 0.469 1.792 1.225 -0.593 -0.064 0.012
C9 0.070 0.596 0.364 0.051 0.586 0.328 -1.115 -0.641 -1.606 0.043
C10 1.413 -0.042 0.054 1.416 -0.027 0.075 -0.156 -0.435 1.221 0.009
C11 2.079 0.199 -1.300 2.099 0.236 -1.288 0.964 2.899 2.592 0.079
C12 3.442 0.373 -0.525 3.441 0.372 -0.536 -0.061 -1.526 -0.684 0.005
C13 2.634 0.606 0.739 2.640 0.625 0.759 -0.262 1.302 0.129 0.013
H14 -2.679 0.073 -2.804 -2.661 0.051 -2.834 1.013 -0.338 -1.152 0.030
H15 -4.096 0.852 -2.266 -4.149 0.847 -2.263 -1.226 0.750 -0.318 0.030
H16 -3.679 -0.719 -1.567 -3.685 -0.729 -1.576 -0.107 -0.059 -0.065 0.001
H17 -0.634 -0.133 -1.625 -0.621 -0.131 -1.600 -0.147 0.053 0.593 0.007
H18 -1.973 -2.056 -0.760 -1.962 -2.050 -0.769 0.178 0.185 0.138 0.001
H19 -1.631 -2.795 1.496 -1.597 -2.789 1.473 0.190 0.463 -0.259 0.008
H20 0.390 -1.429 2.392 0.430 -1.447 2.412 1.440 -0.676 0.470 0.040
H21 -1.104 -1.042 3.155 -1.088 -1.038 3.166 -0.417 -0.083 0.987 0.002
H22 0.363 0.968 2.398 0.361 0.964 2.428 0.118 0.077 0.476 0.007
H23 -1.305 0.990 1.959 -1.320 0.996 1.930 -0.894 0.513 0.006 0.008
H24 0.138 1.649 0.064 0.115 1.646 0.059 -0.067 -0.070 0.164 0.000
H25 1.391 -1.119 0.301 1.402 -1.101 0.279 0.012 0.329 -0.199 0.005
H26 1.777 1.176 -1.671 1.773 1.193 -1.698 -0.144 0.056 -0.220 0.004
H27 2.016 -0.498 -2.021 2.021 -0.529 -2.057 -0.230 -2.421 -2.456 0.081
H28 4.122 1.142 -0.853 4.131 1.145 -0.865 0.192 0.223 -0.127 0.002
H29 3.977 -0.607 -0.492 3.968 -0.580 -0.493 -0.308 0.766 -0.001 0.012
H30 3.001 0.210 1.667 3.007 0.189 1.686 0.139 -0.329 0.425 0.008
H31 2.473 1.703 0.890 2.464 1.691 0.911 -0.046 -0.772 -0.131 0.003

Sum of the work: 0.468 eV. Energy above the relaxed shape: 0.456 eV

## C=C[C@H](Br)OC/C=C/B(O)O

atom x y z x0 y0 z0 Fx Fy Fz work
C1 2.466 0.460 2.039 2.438 0.480 2.058 0.304 4.031 4.338 0.077
C2 2.609 -0.311 1.042 2.590 -0.332 1.015 1.737 -2.088 -3.222 0.049
C3 1.519 -1.129 0.527 1.472 -1.144 0.483 -0.368 -1.261 -0.513 0.029
Br4 1.876 -3.079 0.868 1.872 -3.076 0.892 0.166 -0.201 0.402 0.004
O5 1.369 -1.007 -0.798 1.362 -0.961 -0.872 0.602 1.052 -2.416 0.111
C6 0.175 -1.432 -1.435 0.151 -1.452 -1.428 -0.580 -0.171 -0.230 0.008
C7 -1.041 -0.552 -1.193 -1.026 -0.559 -1.185 1.814 2.102 1.379 0.012
C8 -1.008 0.686 -0.575 -0.985 0.657 -0.628 2.412 -2.448 -0.849 0.086
B9 -2.285 1.458 -0.380 -2.261 1.514 -0.419 -0.201 2.174 0.119 0.056
O10 -2.097 2.731 0.175 -2.114 2.730 0.189 -0.697 -0.840 -0.110 0.006
O11 -3.459 0.980 -0.885 -3.462 1.014 -0.847 -2.554 1.691 0.863 0.049
H12 1.522 0.583 2.580 1.487 0.568 2.567 0.225 -0.261 -0.284 0.000
H13 3.284 1.147 2.452 3.260 1.072 2.430 -1.106 -1.272 -0.849 0.070
H14 3.567 -0.389 0.502 3.533 -0.428 0.493 -0.600 -0.030 0.268 0.010
H15 0.586 -0.980 0.971 0.537 -0.982 1.014 -1.238 0.256 1.416 0.061
H16 0.379 -1.532 -2.534 0.332 -1.543 -2.499 0.040 0.297 1.045 0.016
H17 -0.077 -2.434 -1.086 -0.046 -2.457 -1.045 0.052 -0.211 0.053 0.004
H18 -1.977 -0.953 -1.473 -1.979 -0.966 -1.511 -0.870 -0.456 -0.394 0.011
H19 0.024 1.091 -0.284 -0.023 1.050 -0.318 -1.716 -0.530 -0.368 0.057
H20 -2.902 3.246 0.291 -2.920 3.236 0.297 0.142 -0.073 -0.052 -0.001
H21 -4.275 1.585 -0.691 -4.219 1.578 -0.688 2.433 -1.766 -0.595 0.073

Sum of the work: 0.789 eV. Energy above the relaxed shape: 0.795 eV

## CS/C=C/[C@H]1C[C@@H]1S(C)(=O)=O

atom x y z x0 y0 z0 Fx Fy Fz work
C1 -0.264 -0.360 -4.614 -0.272 -0.375 -4.635 -1.316 -0.967 -0.106 0.014
S2 -1.452 -0.029 -3.298 -1.406 -0.010 -3.282 0.966 -0.120 0.405 0.024
C3 -0.272 -0.089 -1.982 -0.288 -0.082 -1.939 -1.441 2.009 1.940 0.060
C4 -0.384 0.754 -0.889 -0.372 0.728 -0.878 1.080 -1.892 -1.457 0.023
C5 0.483 0.600 0.307 0.484 0.585 0.310 0.164 -0.934 -0.421 0.006
C6 0.849 1.765 1.145 0.855 1.785 1.134 -0.090 2.136 -0.267 0.023
C7 -0.157 0.807 1.673 -0.139 0.799 1.674 0.194 -0.629 0.107 0.004
S8 0.361 -0.213 3.012 0.388 -0.222 2.995 3.705 -2.206 -5.339 0.105
C9 -0.521 -1.730 2.722 -0.495 -1.726 2.717 2.395 -0.522 -0.538 0.031
O10 -0.060 0.355 4.174 -0.082 0.343 4.224 -2.027 2.197 5.055 0.135
O11 1.798 -0.437 2.816 1.786 -0.488 2.809 -1.817 -0.093 0.159 0.013
H12 0.202 -1.328 -4.489 0.225 -1.328 -4.469 0.224 -0.089 0.237 0.005
H13 -0.862 -0.432 -5.504 -0.873 -0.444 -5.538 -0.193 0.046 -0.554 0.010
H14 0.434 0.414 -4.730 0.463 0.417 -4.751 0.960 0.988 0.006 0.015
H15 0.442 -0.880 -1.965 0.452 -0.875 -1.971 0.433 -0.491 -0.175 0.001
H16 -1.101 1.545 -0.896 -1.106 1.528 -0.871 -0.402 0.395 -0.001 -0.002
H17 1.255 -0.203 0.263 1.235 -0.193 0.272 -0.756 0.688 0.049 0.011
H18 0.436 2.774 0.854 0.461 2.746 0.841 0.594 -1.285 0.326 0.023
H19 1.848 1.780 1.577 1.835 1.785 1.584 -0.360 -0.075 -0.006 0.002
H20 -1.196 1.087 1.729 -1.179 1.085 1.738 -0.096 0.104 -0.034 -0.001
H21 -1.537 -1.528 2.795 -1.561 -1.525 2.777 -1.828 0.273 -0.022 0.023
H22 -0.208 -2.137 1.739 -0.220 -2.130 1.747 -0.373 0.363 0.572 0.006
H23 -0.210 -2.431 3.496 -0.194 -2.402 3.513 -0.014 0.105 0.065 0.002

Sum of the work: 0.535 eV. Energy above the relaxed shape: 0.523 eV